Computed bond dissociation enthalpy by substituent (isolated molecules, 298.15 K, machine-learned potential, ±2 kJ/mol)

| substituent | molecule | product | bond dissociation enthalpy (kJ/mol) |
| --- | --- | --- | --- |
| bromo | CC(=O)NCCCBr | [CH2]NC(C)=O + [CH2]CBr | 345.2 |
| tert-butyl | CC(=O)NCCCC(C)(C)C | [CH2]NC(C)=O + [CH2]CC(C)(C)C | 345.6 |
| ethyl | CCCCCNC(C)=O | [CH2]CCC + [CH2]NC(C)=O | 347.3 |
| benzyl | CC(=O)NCCCCc1ccccc1 | [CH2]NC(C)=O + [CH2]CCc1ccccc1 | 351.7 |
| methoxy | COCCCNC(C)=O | [CH2]COC + [CH2]NC(C)=O | 357.9 |
| acetyl | CC(=O)CCCNC(C)=O | [CH2]CC(C)=O + [CH2]NC(C)=O | 358.6 |
| hydroxymethyl | CC(=O)NCCCCO | [CH2]NC(C)=O + [CH2]CCO | 362.9 |
| carbamoyl | CC(=O)NCCCC(N)=O | [CH2]NC(C)=O + [CH2]CC(N)=O | 367.7 |